**Calculated conformers (isolated molecules, atoms numbered as in the SMILES, hydrogens last, machine-learned potential, ±0.004 eV)**

NC[C@@H]1C[C@@H]2CCCN[C@H]2[C@@H]1C(=O)O:

conformer,shape,relative energy (eV)
1,H15-N1-C2-C3 -145°; N1-C2-C3-C4 69°; C10-C11-C12-O13 -149°; C11-C12-O14-H32 -4°; C4 on C5 equatorial; C11 on C10 equatorial; hydrogen bond O14-H···N9 1.83 Å,0.000
2,H15-N1-C2-C3 -50°; N1-C2-C3-C4 68°; C10-C11-C12-O13 -153°; C11-C12-O14-H32 -1°; C4 on C5 equatorial; C11 on C10 equatorial; hydrogen bond O14-H···N9 1.84 Å,0.103
3,H15-N1-C2-C3 60°; N1-C2-C3-C4 -154°; C10-C11-C12-O13 -154°; C11-C12-O14-H32 0°; C4 on C5 equatorial; C11 on C10 equatorial; hydrogen bond N1-H···O13 2.06 Å; hydrogen bond O14-H···N9 1.82 Å,0.112
4,H15-N1-C2-C3 -178°; N1-C2-C3-C4 -172°; C10-C11-C12-O13 -8°; C11-C12-O14-H32 19°; C4 on C5 equatorial; C11 on C10 equatorial; hydrogen bond O14-H···N1 1.82 Å,0.143
5,H15-N1-C2-C3 -58°; N1-C2-C3-C4 -165°; C10-C11-C12-O13 147°; C11-C12-O14-H32 -178°; C4 on C5 equatorial; C11 on C10 equatorial,0.184

CC(=O)[C@@](O)(C#N)Cc1ccc([N+](=O)[O-])cc1:

conformer,shape,relative energy (eV)
1,C1-C2-C4-O5 -173°; C2-C4-O5-H21 0°; C2-C4-C8-C9 53°; C4-C8-C9-C10 73°; C11-C12-N13-O14 0°; hydrogen bond O5-H···O3 1.93 Å,0.000
2,C1-C2-C4-O5 -179°; C2-C4-O5-H21 4°; C2-C4-C8-C9 54°; C4-C8-C9-C10 68°; C11-C12-N13-O14 -180°; hydrogen bond O5-H···O3 1.93 Å,0.001
3,C1-C2-C4-O5 179°; C2-C4-O5-H21 5°; C2-C4-C8-C9 177°; C4-C8-C9-C10 93°; C11-C12-N13-O14 -180°; hydrogen bond O5-H···O3 1.94 Å,0.010
4,C1-C2-C4-O5 -151°; C2-C4-O5-H21 -21°; C2-C4-C8-C9 -58°; C4-C8-C9-C10 98°; C11-C12-N13-O14 -1°; hydrogen bond O5-H···O3 2.02 Å,0.028